**Reaction enthalpies from bond strengths, calculated (gas phase, 298.15 K, bond dissociation enthalpies in kJ/mol, from a machine-learned potential, ±2 kJ/mol)**

C#Cc1cccnc1SC + CCl → C#CC + CSc1ncccc1Cl: ΔH 5 kJ/mol
  broken: C-C in C#Cc1cccnc1SC 588, C-Cl in CCl 350
  formed: C-C in C#CC 528, C-Cl in CSc1ncccc1Cl 405

CCc1cccc(S(=O)(=O)NCOC)c1 + O → CCc1cccc(S(=O)(=O)O)c1 + COCN: ΔH 7 kJ/mol
  broken: S-N in CCc1cccc(S(=O)(=O)NCOC)c1 310, O-H in O 496
  formed: S-O in CCc1cccc(S(=O)(=O)O)c1 371, N-H in COCN 428

COC(=O)CC(=O)NCC=O + [H][H] → O=CCNC=O + COC(C)=O: ΔH -21 kJ/mol
  broken: C-C in COC(=O)CC(=O)NCC=O 354, H-H in [H][H] 435
  formed: C-H in O=CCNC=O 398, C-H in COC(C)=O 412